Calculated conformers (gas phase, atoms numbered as in the SMILES, hydrogens last, ±0.4 kJ/mol)

**C=C[C@@H](OC/C=C/C#N)[N+](=O)[O-]**

conformer,shape,energy above the lowest (kJ/mol)
1,C1-C2-C3-O4 6°; C2-C3-O4-C5 -166°; C3-O4-C5-C6 -179°; O4-C5-C6-C7 5°; C2-C3-N10-O11 70°,0.00
2,C1-C2-C3-O4 4°; C2-C3-O4-C5 -164°; C3-O4-C5-C6 85°; O4-C5-C6-C7 4°; C2-C3-N10-O11 66°,0.59
3,C1-C2-C3-O4 135°; C2-C3-O4-C5 -174°; C3-O4-C5-C6 175°; O4-C5-C6-C7 0°; C2-C3-N10-O11 -90°,1.13
4,C1-C2-C3-O4 2°; C2-C3-O4-C5 -169°; C3-O4-C5-C6 171°; O4-C5-C6-C7 125°; C2-C3-N10-O11 71°,3.68
5,C1-C2-C3-O4 134°; C2-C3-O4-C5 -177°; C3-O4-C5-C6 67°; O4-C5-C6-C7 -120°; C2-C3-N10-O11 98°,3.78

**C=C[C@@H](OC/C=C/C#N)c1ccc(C#N)cc1**

conformer,shape,energy above the lowest (kJ/mol)
1,C1-C2-C3-O4 2°; C2-C3-O4-C5 -168°; C3-O4-C5-C6 -173°; O4-C5-C6-C7 3°; C2-C3-C10-C11 105°,0.00
2,C1-C2-C3-O4 122°; C2-C3-O4-C5 -67°; C3-O4-C5-C6 -176°; O4-C5-C6-C7 2°; C2-C3-C10-C11 77°,0.11
3,C1-C2-C3-O4 121°; C2-C3-O4-C5 -75°; C3-O4-C5-C6 -83°; O4-C5-C6-C7 -7°; C2-C3-C10-C11 75°,0.26
4,C1-C2-C3-O4 1°; C2-C3-O4-C5 -162°; C3-O4-C5-C6 83°; O4-C5-C6-C7 6°; C2-C3-C10-C11 -76°,0.45
5,C1-C2-C3-O4 -11°; C2-C3-O4-C5 -80°; C3-O4-C5-C6 174°; O4-C5-C6-C7 -1°; C2-C3-C10-C11 121°,3.92